Isomers (calculated, gas phase, 298.15 K, machine-learned potential, ±1 kJ/mol)

C11H20N2:

isomer	relative enthalpy (kJ/mol)
N[C@H]1CC[C@H]2[C@H](C1)C[C@H]1CCN[C@H]12	0
N[C@H]1CC[C@H]2[C@H](C1)C[C@@H]1CCN[C@@H]12	0
N[C@H]1CC[C@H]2[C@@H](C1)C[C@H]1CCN[C@H]12	13
N[C@H]1CC[C@H]2[C@H](C1)C[C@H]1CCN[C@@H]12	55

C11H21N:

isomer	relative enthalpy (kJ/mol)
C1CCN[C@H]2CCCC[C@@H]2CC1	0
C1CCN[C@H]2CCCC[C@H]2CC1	15

C10H12FN5O:

isomer	relative enthalpy (kJ/mol)
CC(=O)[C@]1(F)CCC[C@@H](C#Cn2ncnn2)N1	0
CC(=O)[C@]1(F)CCC[C@H](C#Cn2ncnn2)N1	0

C14H23N3O2:

isomer	relative enthalpy (kJ/mol)
C=CCC(=O)[C@]1(C#N)C[C@H](N(C)C)C[C@H](OC)CN1	0
C=CCC(=O)[C@]1(C#N)C[C@@H](N(C)C)C[C@@H](OC)CN1	1
C=CCC(=O)[C@]1(C#N)C[C@H](N(C)C)C[C@@H](OC)CN1	6
C=CCC(=O)[C@]1(C#N)C[C@@H](N(C)C)C[C@H](OC)CN1	8